A distorted molecule: calculated positions (Å) and forces (eV/Å, ±0.009); atoms in the order of the SMILES, hydrogens last

## C[S@](=O)[C@H]1CC[C@H](Cl)C1

Energy above the relaxed shape: 5.964 eV

20
positions, forces
C 2.305 0.264 -1.781 -2.674 12.161 -3.027
S 0.214 0.673 -1.832 4.323 -3.434 0.404
O 0.071 2.045 -1.436 -0.487 2.102 0.822
C 0.222 -0.424 -0.302 -6.089 3.741 -0.913
C 0.547 0.216 1.030 1.859 0.124 -1.497
C -0.834 0.366 1.775 5.477 2.434 3.862
C -1.798 -0.536 1.318 -2.869 -4.234 -3.925
Cl -1.571 -2.361 1.760 0.051 1.111 0.642
C -1.389 -0.684 -0.316 1.580 9.132 6.600
H 2.632 0.658 -0.866 0.117 0.635 1.363
H 2.422 -0.648 -1.828 1.305 -9.006 -1.350
H 2.684 1.084 -2.648 -0.675 -2.939 2.111
H 0.375 -1.362 -0.530 2.928 -4.631 -1.141
H 1.404 -0.432 1.437 -1.559 1.066 0.209
H 1.001 1.267 0.769 -0.858 -1.817 0.849
H -0.399 0.206 2.961 -2.169 1.131 -2.901
H -1.079 1.401 1.377 -0.382 -0.921 1.476
H -2.923 -0.340 1.504 2.104 -0.180 -0.255
H -2.016 -1.228 -0.759 -3.444 -6.316 -3.642
H -1.983 0.249 -0.670 1.462 -0.158 0.313